Bonds broken and formed, calculated (gas phase, 298.15 K, bond dissociation enthalpies in kJ/mol, machine-learned potential, ±1.8 kJ/mol)

CC#CC(O)Cl + C (methane) -> CC#CC + OCCl; broken C-C in CC#CC(O)Cl 490.4, C-H in C (methane) 438.0; formed C-C in CC#CC 523.6, C-H in OCCl 399.4; ΔH 928.4 - 923.0 = 5.4 kJ/mol